Electron affinities of radicals, computed (isolated molecules, 298.15 K, ±0.5 kcal/mol)

radical	anion	electron affinity (kcal/mol)
CC([O])C(O)S	CC([O-])C(O)S	66.1
CC(O)C(O)[S]	CC(O)C(O)[S-]	65.9
[O]CCCC=CC1CC1	[O-]CCCC=CC1CC1	47.1
C[N]C(=O)OCCN	C[N-]C(=O)OCCN	63.0
CNC(=O)OCC[NH]	CNC(=O)OCC[NH-]	22.3
CC(C)CC(C)([O])C#N	CC(C)CC(C)([O-])C#N	66.4
CN=NC[S]	CN=NC[S-]	52.8
CSCC(C)(C)C([O])=O	CSCC(C)(C)C(=O)[O-]	83.9
C=C(C)CCO[O]	C=C(C)CCO[O-]	31.8